One bond to hydrogen stretched or pressed, calculated positions (Å) and forces (eV/Å, ±0.009). Atoms in the order of the SMILES, hydrogens last

| molecule | bond | relaxed length (Å) | length (Å) | force on H, away from its neighbour (eV/Å) | energy above the relaxed shape (eV) |
| --- | --- | --- | --- | --- | --- |
| FC[C@@H]1CC[C@@H](c2ccc(C(F)(F)F)cc2)C1 | C17–H30 | 1.09 | 1.30 | -3.91 | 0.52 |

FC[C@@H]1CC[C@@H](c2ccc(C(F)(F)F)cc2)C1

31
positions, forces
F 0.76 3.12 2.51 -0.01 0.00 0.03
C -0.54 3.50 2.17 -0.01 0.03 -0.01
C -1.27 2.34 1.55 0.13 0.15 -0.03
C -1.43 1.15 2.54 -0.01 -0.01 -0.01
C -1.07 -0.09 1.73 -0.04 0.04 -0.05
C 0.04 0.41 0.80 0.17 0.07 -0.06
C 0.41 -0.54 -0.31 0.01 -0.02 -0.01
C 1.70 -1.05 -0.40 0.01 0.00 0.03
C 2.05 -1.95 -1.41 -0.03 0.01 0.00
C 1.10 -2.33 -2.34 0.03 -0.02 0.00
C 1.44 -3.31 -3.43 0.01 0.03 0.01
F 2.75 -3.57 -3.49 0.02 -0.01 0.00
F 0.82 -4.49 -3.24 -0.01 -0.02 0.00
F 1.06 -2.86 -4.63 -0.01 0.01 -0.02
C -0.19 -1.84 -2.27 -0.04 -0.01 -0.03
C -0.54 -0.95 -1.26 -0.03 0.03 0.03
C -0.52 1.76 0.33 2.44 2.02 -1.07
H -0.45 4.34 1.48 -0.01 -0.03 0.01
H -1.02 3.83 3.09 0.00 -0.01 0.00
H -2.25 2.71 1.25 0.01 -0.01 -0.02
H -2.43 1.11 2.96 0.01 0.01 -0.01
H -0.73 1.27 3.36 0.02 0.00 0.01
H -0.75 -0.93 2.35 0.01 0.00 -0.01
H -1.92 -0.43 1.14 0.00 0.00 0.01
H 0.93 0.60 1.40 -0.02 -0.01 0.00
H 2.44 -0.75 0.33 -0.01 0.00 -0.01
H 3.06 -2.34 -1.46 0.01 0.00 0.00
H -0.93 -2.14 -3.00 0.02 0.00 0.02
H -1.55 -0.57 -1.21 0.02 -0.01 -0.01
H 0.42 2.55 -0.11 -2.84 -2.38 1.26
H -1.22 1.59 -0.50 0.15 0.12 -0.07